Conformers, calculated (isolated molecules, atoms numbered as in the SMILES, hydrogens last, from a machine-learned potential, ±0.1 kcal/mol)

CN[C@H]1N[C@]2(/C=N/O)NCC[C@@H](C)[C@H]2CC[C@@H]1P(C)C:

conformer	shape	relative energy (kcal/mol)
1	C1-N2-C3-N4 75°; N4-C5-C6-N7 -88°; C6-N7-O8-H28 177°; C16-C17-P18-C19 180°; N4 on C5 equatorial; C6 on C5 axial; C13 on C12 axial; C15 on C14 equatorial	0.00
2	C1-N2-C3-N4 77°; N4-C5-C6-N7 -87°; C6-N7-O8-H28 178°; C16-C17-P18-C19 57°; N4 on C5 equatorial; C6 on C5 axial; C13 on C12 axial; C15 on C14 equatorial	0.74
3	C1-N2-C3-N4 168°; N4-C5-C6-N7 -84°; C6-N7-O8-H28 177°; C16-C17-P18-C19 81°; N4 on C5 equatorial; C6 on C5 axial; C13 on C12 axial; C15 on C14 equatorial	1.10
4	C1-N2-C3-N4 -48°; N4-C5-C6-N7 30°; C6-N7-O8-H28 179°; C16-C17-P18-C19 50°; hydrogen bond N4-H···N7 2.14 Å	1.86

CN[C@H]1N[C@]2(/C=N\O)NCC[C@H](C)[C@H]2CC[C@@H]1P(C)C:

conformer	shape	relative energy (kcal/mol)
1	C1-N2-C3-N4 62°; N4-C5-C6-N7 -73°; C6-N7-O8-H28 -15°; C16-C17-P18-C19 68°; N4 on C5 equatorial; C6 on C5 axial; C13 on C12 equatorial; C15 on C14 equatorial; hydrogen bond O8-H···N9 1.78 Å	0.00
2	C1-N2-C3-N4 64°; N4-C5-C6-N7 -73°; C6-N7-O8-H28 -179°; C16-C17-P18-C19 147°; N4 on C5 equatorial; C6 on C5 axial; C13 on C12 equatorial; C15 on C14 equatorial; hydrogen bond N9-H···O8 2.19 Å	1.18
3	C1-N2-C3-N4 61°; N4-C5-C6-N7 -52°; C6-N7-O8-H28 18°; C16-C17-P18-C19 52°; N4 on C5 equatorial; C6 on C5 axial; C13 on C12 equatorial; C15 on C14 equatorial; hydrogen bond O8-H···N4 1.87 Å	1.32
4	C1-N2-C3-N4 73°; N4-C5-C6-N7 -81°; C6-N7-O8-H28 -11°; C16-C17-P18-C19 -164°; N4 on C5 equatorial; C6 on C5 axial; C13 on C12 equatorial; C15 on C14 equatorial; hydrogen bond O8-H···N9 1.78 Å	3.76
5	C1-N2-C3-N4 -51°; N4-C5-C6-N7 -55°; C6-N7-O8-H28 179°; C16-C17-P18-C19 161°; N4 on C5 equatorial; C6 on C5 axial; C13 on C12 equatorial; C15 on C14 equatorial; hydrogen bond N4-H···O8 2.25 Å	5.29

CN[C@H]1N[C@]2(/C=N\O)NCC[C@@H](C)[C@@H]2CC[C@H]1P(C)C:

conformer	shape	relative energy (kcal/mol)
1	C1-N2-C3-N4 163°; N4-C5-C6-N7 -68°; C6-N7-O8-H28 178°; C16-C17-P18-C19 -71°; hydrogen bond N4-H···O8 2.27 Å; hydrogen bond N9-H···O8 2.14 Å	0.00
2	C1-N2-C3-N4 82°; N4-C5-C6-N7 -67°; C6-N7-O8-H28 179°; C16-C17-P18-C19 -169°; hydrogen bond N4-H···O8 2.26 Å; hydrogen bond N9-H···O8 2.14 Å	0.81
3	C1-N2-C3-N4 93°; N4-C5-C6-N7 -60°; C6-N7-O8-H28 -178°; C16-C17-P18-C19 -74°; hydrogen bond N4-H···O8 2.19 Å; hydrogen bond N9-H···O8 2.21 Å	2.08
4	C1-N2-C3-N4 66°; N4-C5-C6-N7 -170°; C6-N7-O8-H28 178°; C16-C17-P18-C19 164°; N4 on C5 axial; C6 on C5 equatorial; C13 on C12 equatorial; C15 on C14 equatorial; hydrogen bond N9-H···O8 2.11 Å	3.08
5	C1-N2-C3-N4 69°; N4-C5-C6-N7 -171°; C6-N7-O8-H28 -179°; C16-C17-P18-C19 27°	3.77

CN[C@H]1N[C@H]2C[C@H](C(F)(F)F)[C@H](O)[C@]23[C@@H](F)CS[C@H]13:

conformer	shape	relative energy (kcal/mol)
1	C1-N2-C3-N4 163°; C6-C7-C8-F9 73°; C7-C12-O13-H31 174°	0.00
2	C1-N2-C3-N4 68°; C6-C7-C8-F9 -171°; C7-C12-O13-H31 172°	1.04
3	C1-N2-C3-N4 69°; C6-C7-C8-F9 71°; C7-C12-O13-H31 173°	3.59
4	C1-N2-C3-N4 -176°; C6-C7-C8-F9 -47°; C7-C12-O13-H31 -124°	4.13

CN[C@H]1N[C@H]2C[C@H](C(F)(F)F)[C@@H](O)[C@]23[C@@H](F)CS[C@H]13:

conformer	shape	relative energy (kcal/mol)
1	C1-N2-C3-N4 169°; C6-C7-C8-F9 -64°; C7-C12-O13-H31 -178°	0.00
2	C1-N2-C3-N4 76°; C6-C7-C8-F9 177°; C7-C12-O13-H31 -174°	0.11
3	C1-N2-C3-N4 76°; C6-C7-C8-F9 -55°; C7-C12-O13-H31 -64°	0.54
4	C1-N2-C3-N4 60°; C6-C7-C8-F9 60°; C7-C12-O13-H31 56°; hydrogen bond O13-H···N2 1.97 Å	0.99
5	C1-N2-C3-N4 159°; C6-C7-C8-F9 -56°; C7-C12-O13-H31 -73°; hydrogen bond N2-H···O13 2.20 Å	1.93

CN[C@H]1N[C@H]2C[C@@H](C(F)(F)F)[C@H](O)[C@]23[C@H](F)CS[C@H]13:

conformer	shape	relative energy (kcal/mol)
1	C1-N2-C3-N4 167°; C6-C7-C8-F9 55°; C7-C12-O13-H31 62°	0.00
2	C1-N2-C3-N4 174°; C6-C7-C8-F9 176°; C7-C12-O13-H31 65°	0.54
3	C1-N2-C3-N4 168°; C6-C7-C8-F9 -176°; C7-C12-O13-H31 -45°	1.11
4	C1-N2-C3-N4 75°; C6-C7-C8-F9 57°; C7-C12-O13-H31 62°	1.83